## Tautomeric equilibria (computed, isolated molecules, 298.15 K, machine-learned potential, ±0.4 kcal/mol)

{"tautomer_a": "O=C1C=CC(=C(O)O)N1", "tautomer_b": "O=C(O)c1ccc(O)[nH]1", "delta_h_a_to_b_kcal_per_mol": -18.5, "delta_g_a_to_b_kcal_per_mol": -17.6}
{"tautomer_a": "O=C(O)C1C=CC(O)=N1", "tautomer_b": "O=C(O)c1ccc(O)[nH]1", "delta_h_a_to_b_kcal_per_mol": -9.9, "delta_g_a_to_b_kcal_per_mol": -10.2}
{"tautomer_a": "O=C1C=CC(C(=O)O)N1", "tautomer_b": "O=C(O)c1ccc(O)[nH]1", "delta_h_a_to_b_kcal_per_mol": -0.4, "delta_g_a_to_b_kcal_per_mol": -0.3}
{"tautomer_a": "O=C(O)C1=CCC(O)=N1", "tautomer_b": "O=C(O)c1ccc(O)[nH]1", "delta_h_a_to_b_kcal_per_mol": -9.1, "delta_g_a_to_b_kcal_per_mol": -9.4}